Computed positions (Å), relaxed positions (Å), forces (kcal/mol/Å, ±0.2) and work on the way back, half of force times distance (kcal/mol), distorted molecules. Atoms in the order of the SMILES, hydrogens last

N=C(CC(F)(F)F)OCN:

atom x y z x0 y0 z0 Fx Fy Fz work
N1 -0.473 0.375 1.393 -0.473 0.375 1.393 -0.7 -1.2 -0.5 0.0
C2 -0.550 -0.058 0.201 -0.550 -0.058 0.201 0.2 -0.5 0.7 0.0
C3 -0.685 -1.497 -0.237 -0.685 -1.497 -0.237 -0.3 -0.3 -0.2 0.0
C4 0.572 -2.289 0.020 0.572 -2.289 0.020 -0.5 -0.3 -0.2 0.0
F5 0.828 -2.409 1.328 0.828 -2.409 1.328 0.2 0.3 0.4 0.0
F6 0.459 -3.525 -0.475 0.459 -3.525 -0.475 0.0 0.0 0.0 0.0
F7 1.641 -1.725 -0.545 1.641 -1.725 -0.545 0.2 0.1 -0.1 0.0
O8 -0.508 0.756 -0.861 -0.508 0.756 -0.861 10.3 1.1 -1.1 0.0
C9 -0.358 2.178 -0.556 -0.358 2.178 -0.556 -99.7 -22.0 11.5 0.0
N10 0.696 2.630 0.115 0.917 2.560 -0.080 176.2 36.9 -139.0 31.7
H11 -0.529 -0.391 2.054 -0.529 -0.391 2.054 -0.3 -0.5 0.1 0.0
H12 -0.891 -1.541 -1.303 -0.891 -1.541 -1.303 0.0 0.0 0.1 0.0
H13 -1.494 -1.983 0.304 -1.494 -1.983 0.304 0.1 0.0 0.0 0.0
H14 -1.117 2.432 0.178 -1.117 2.432 0.178 -30.4 -8.3 -10.5 0.0
H15 -0.568 2.650 -1.510 -0.568 2.650 -1.510 8.2 2.5 2.2 0.0
H16 1.652 2.326 -0.729 1.652 2.326 -0.729 -66.2 37.3 68.5 0.0
H17 1.105 2.141 0.819 1.105 2.141 0.819 2.7 -45.2 68.0 0.0

Sum of the work: 31.7 kcal/mol. Energy above the relaxed shape: 42.1 kcal/mol

CN(C)c1cccc(/C=C\C(F)(F)F)c1:

atom x y z x0 y0 z0 Fx Fy Fz work
C1 0.407 2.383 -2.410 0.386 2.400 -2.409 -38.8 16.7 5.6 0.6
N2 0.200 1.936 -1.051 0.173 1.907 -1.065 -45.6 -44.7 -20.7 1.4
C3 1.157 2.304 -0.082 1.161 2.312 -0.084 29.7 4.0 1.0 0.1
C4 -0.426 0.644 -0.920 -0.394 0.647 -0.925 38.7 34.3 18.4 0.6
C5 -1.026 0.021 -1.993 -1.064 0.025 -1.993 -28.8 -18.3 -32.0 0.5
C6 -1.686 -1.214 -1.862 -1.680 -1.206 -1.817 20.3 6.3 62.4 1.5
C7 -1.648 -1.850 -0.598 -1.637 -1.858 -0.594 5.4 7.9 -4.3 0.0
C8 -0.934 -1.278 0.494 -0.939 -1.277 0.466 -8.1 10.4 -41.0 0.6
C9 -0.897 -2.014 1.736 -0.909 -2.004 1.744 -35.2 -20.2 3.5 0.1
C10 0.024 -2.075 2.678 0.026 -2.054 2.700 38.2 13.0 27.4 0.5
C11 1.399 -1.413 2.733 1.374 -1.408 2.696 -27.0 1.2 -26.1 0.8
F12 1.994 -1.424 1.528 1.984 -1.443 1.509 6.4 -5.5 8.7 -0.1
F13 2.172 -2.050 3.610 2.176 -2.032 3.569 1.6 5.8 -3.1 0.1
F14 1.336 -0.110 3.081 1.334 -0.116 3.075 2.8 -6.7 8.7 0.0
C15 -0.338 -0.022 0.316 -0.334 -0.033 0.300 -6.1 -9.3 3.1 0.0
H16 1.001 1.744 -3.019 1.033 1.744 -3.004 15.8 -16.1 -10.1 0.2
H17 0.836 3.358 -2.359 0.846 3.382 -2.350 12.6 14.4 -1.2 0.2
H18 -0.568 2.542 -2.931 -0.563 2.512 -2.933 14.2 -6.7 9.8 0.1
H19 2.031 1.630 -0.056 2.017 1.630 -0.040 -2.6 1.6 2.0 0.0
H20 0.744 2.366 0.903 0.719 2.371 0.909 -7.7 -2.1 13.1 0.1
H21 1.513 3.298 -0.315 1.516 3.306 -0.343 3.1 5.0 -2.0 0.1
H22 -1.088 0.476 -2.979 -1.121 0.503 -2.957 4.6 2.7 8.1 0.0
H23 -2.247 -1.675 -2.631 -2.202 -1.656 -2.650 -5.3 -3.8 -19.8 0.0
H24 -2.136 -2.811 -0.441 -2.122 -2.816 -0.463 1.2 5.1 -2.9 0.0
H25 -1.801 -2.646 1.937 -1.788 -2.611 1.929 19.9 14.9 -6.0 0.4
H26 -0.146 -2.609 3.591 -0.156 -2.642 3.587 -5.8 -8.7 3.3 0.2
H27 0.180 0.432 1.153 0.164 0.418 1.140 -3.6 -1.4 -5.8 0.1

Sum of the work: 8.3 kcal/mol. Energy above the relaxed shape: 8.4 kcal/mol

C=C/C=C(\O)CC(C)(C)C:

atom x y z x0 y0 z0 Fx Fy Fz work
C1 1.108 -4.114 -0.068 1.241 -4.129 -0.050 294.7 -197.4 59.9 21.6
C2 0.278 -3.276 -0.151 0.265 -3.215 -0.143 -229.2 244.6 -16.0 8.9
C3 0.336 -1.878 0.409 0.330 -1.891 0.437 -31.8 -0.8 -0.8 0.1
C4 -0.660 -0.932 0.376 -0.625 -0.946 0.356 55.0 2.6 3.7 0.9
O5 -1.827 -1.005 -0.235 -1.817 -1.117 -0.290 -44.4 -117.9 -68.2 8.3
C6 -0.539 0.481 0.936 -0.509 0.412 0.968 63.8 -78.5 42.1 4.3
C7 -0.214 1.553 0.008 -0.123 1.561 0.012 85.8 45.2 -32.7 4.0
C8 -0.017 2.841 0.881 -0.034 2.835 0.851 -1.4 -12.8 -18.2 0.3
C9 1.225 1.324 -0.708 1.234 1.285 -0.628 -15.5 -53.7 58.9 3.3
C10 -1.207 1.771 -1.099 -1.174 1.759 -1.078 27.4 21.3 1.2 0.3
H11 1.135 -5.103 -0.499 1.141 -5.105 -0.498 -9.5 0.1 -0.6 0.0
H12 2.173 -3.878 0.526 2.159 -3.911 0.480 -65.1 -13.2 -35.1 1.5
H13 -0.664 -3.487 -0.679 -0.630 -3.501 -0.691 5.8 -1.4 0.5 0.1
H14 1.172 -1.577 1.010 1.226 -1.632 0.987 11.0 -4.3 0.0 0.4
H15 -1.906 -2.025 -0.710 -1.854 -2.001 -0.661 5.4 98.4 45.4 2.4
H16 0.277 0.380 1.755 0.242 0.363 1.758 -29.5 11.2 -27.1 0.4
H17 -1.451 0.636 1.409 -1.466 0.656 1.436 -39.1 14.9 24.0 0.8
H18 -0.952 3.013 1.365 -0.991 3.060 1.322 -17.0 7.1 15.0 0.2
H19 0.765 2.734 1.654 0.717 2.733 1.637 -6.9 -1.0 -12.9 0.3
H20 0.163 3.715 0.250 0.245 3.684 0.226 5.8 -2.8 1.5 0.3
H21 1.247 0.366 -1.286 1.206 0.388 -1.245 -3.4 21.6 4.8 0.4
H22 2.007 1.184 0.103 2.004 1.147 0.134 -18.9 4.4 -18.3 -0.3
H23 1.520 2.156 -1.275 1.530 2.124 -1.259 3.3 24.5 -21.7 -0.5
H24 -1.261 0.936 -1.735 -1.243 0.888 -1.728 -1.1 -28.2 -16.4 0.6
H25 -2.162 1.900 -0.665 -2.160 1.930 -0.645 -28.4 15.9 1.7 0.2
H26 -0.820 2.592 -1.727 -0.914 2.625 -1.689 -16.9 0.3 9.2 1.0

Sum of the work: 59.7 kcal/mol. Energy above the relaxed shape: 59.6 kcal/mol

CC#CC/C(COC)=N/C:

atom x y z x0 y0 z0 Fx Fy Fz work
C1 0.225 -3.744 0.195 0.225 -3.744 0.195 0.3 0.0 0.1 0.0
C2 0.486 -2.409 0.723 0.486 -2.409 0.723 -0.3 -0.2 -0.1 0.0
C3 0.694 -1.304 1.161 0.694 -1.304 1.161 -0.5 0.8 1.7 0.0
C4 0.921 0.055 1.654 0.921 0.055 1.654 4.4 1.5 9.0 0.0
C5 0.329 1.101 0.733 0.329 1.101 0.733 -33.2 -40.3 21.6 0.0
C6 0.727 0.885 -0.644 0.902 1.160 -0.676 98.9 185.7 -9.9 34.3
O7 -0.068 1.196 -1.696 -0.068 1.196 -1.696 -30.9 -41.2 -4.0 0.0
C8 -0.820 0.002 -1.765 -0.820 0.002 -1.765 -31.7 -7.5 -28.7 0.0
N9 -0.570 1.863 1.207 -0.570 1.863 1.207 9.4 14.9 2.8 0.0
C10 -1.132 2.919 0.380 -1.132 2.919 0.380 -5.7 -4.9 -1.2 0.0
H11 -0.596 -4.217 0.730 -0.596 -4.217 0.730 -0.2 -0.2 0.1 0.0
H12 -0.042 -3.694 -0.859 -0.042 -3.694 -0.859 -0.2 -0.1 -0.3 0.0
H13 1.105 -4.378 0.290 1.105 -4.378 0.290 -0.1 0.0 0.1 0.0
H14 0.478 0.188 2.639 0.478 0.188 2.639 1.1 0.4 0.5 0.0
H15 1.998 0.228 1.744 1.998 0.228 1.744 0.4 -0.6 0.7 0.0
H16 1.490 2.074 -0.783 1.490 2.074 -0.783 -28.2 -59.3 19.6 0.0
H17 1.572 0.306 -0.822 1.572 0.306 -0.822 17.8 -46.9 -8.6 0.0
H18 -0.169 -0.861 -1.930 -0.169 -0.861 -1.930 -0.2 0.6 -0.8 0.0
H19 -1.502 0.110 -2.603 -1.502 0.110 -2.603 -3.2 -4.0 -0.8 0.0
H20 -1.392 -0.166 -0.848 -1.392 -0.166 -0.848 0.3 1.1 -0.6 0.0
H21 -1.417 3.741 1.031 -1.417 3.741 1.031 0.0 -0.1 0.4 0.0
H22 -0.459 3.283 -0.397 -0.459 3.283 -0.397 2.2 -1.0 -0.2 0.0
H23 -2.035 2.551 -0.109 -2.035 2.551 -0.109 -0.7 1.3 -1.4 0.0

Sum of the work: 34.3 kcal/mol. Energy above the relaxed shape: 44.7 kcal/mol

N#CCC#COc1ccccc1:

atom x y z x0 y0 z0 Fx Fy Fz work
N1 -3.851 -1.221 -2.028 -3.843 -1.203 -2.049 76.0 8.7 -47.6 0.9
C2 -2.839 -1.099 -2.649 -2.851 -1.092 -2.631 -76.8 -8.4 49.7 0.9
C3 -1.575 -0.930 -3.386 -1.589 -0.950 -3.368 -4.0 -10.5 16.0 0.3
C4 -0.521 -0.457 -2.467 -0.522 -0.447 -2.505 -50.9 -22.2 -53.3 0.9
C5 0.338 -0.038 -1.783 0.332 -0.025 -1.772 68.2 33.4 62.9 0.4
O6 1.305 0.425 -0.986 1.289 0.440 -1.022 -21.7 -11.6 -37.4 0.8
C7 1.065 0.434 0.371 1.076 0.447 0.360 6.9 0.6 9.9 0.0
C8 -0.125 -0.004 0.933 -0.101 0.005 0.936 21.6 5.5 16.8 0.3
C9 -0.224 0.030 2.326 -0.214 0.054 2.324 36.6 15.5 -0.4 0.4
C10 0.846 0.504 3.106 0.829 0.533 3.104 -23.3 -0.8 8.6 0.2
C11 1.995 0.960 2.476 2.002 0.973 2.495 40.2 18.9 60.1 0.8
C12 2.149 0.914 1.125 2.133 0.933 1.114 -20.7 -5.8 -23.7 0.2
H13 -1.793 -0.250 -4.200 -1.758 -0.273 -4.205 7.3 4.5 -3.8 0.1
H14 -1.332 -1.916 -3.797 -1.328 -1.923 -3.785 2.9 5.9 -1.4 0.0
H15 -0.916 -0.395 0.346 -0.909 -0.366 0.322 -12.3 -3.7 -11.9 0.0
H16 -1.105 -0.277 2.802 -1.128 -0.288 2.788 -25.0 -10.3 11.1 0.3
H17 0.743 0.578 4.209 0.732 0.565 4.179 2.5 -3.5 -22.5 0.3
H18 2.833 1.380 3.148 2.817 1.349 3.096 -31.3 -17.2 -30.4 1.3
H19 3.036 1.253 0.627 3.032 1.266 0.618 3.7 1.0 -3.0 0.0

Sum of the work: 8.0 kcal/mol. Energy above the relaxed shape: 8.2 kcal/mol